Conformers of NC(=O)[C@H]1C[C@@H]1/C=C\c1ccc(N)cc1 (calculated, gas phase, atoms numbered as in the SMILES, hydrogens last, from a machine-learned potential, ±0.4 kJ/mol)

conformer: shape, relative energy (kJ/mol)
- 1: H16-N1-C2-O3 -161°; N1-C2-C4-C5 150°; C5-C6-C7-C8 -120°; C7-C8-C9-C10 147°; C11-C12-N13-H26 27°, 0.00
- 2: H16-N1-C2-O3 174°; N1-C2-C4-C5 150°; C5-C6-C7-C8 164°; C7-C8-C9-C10 -148°; C11-C12-N13-H26 27°, 1.83
- 3: H16-N1-C2-O3 -11°; N1-C2-C4-C5 147°; C5-C6-C7-C8 -122°; C7-C8-C9-C10 -31°; C11-C12-N13-H26 26°, 1.87
- 4: H16-N1-C2-O3 4°; N1-C2-C4-C5 148°; C5-C6-C7-C8 47°; C7-C8-C9-C10 -149°; C11-C12-N13-H26 157°, 7.61